## Conformers (calculated, isolated molecules, atoms numbered as in the SMILES, hydrogens last, machine-learned potential, ±0.1 kcal/mol)

### NS(=O)(=O)c1ccc2nc[nH]c2c1

| conformer | shape | energy above the lowest (kcal/mol) |
| --- | --- | --- |
| 1 | H14-N1-S2-O3 51°; N1-S2-C5-C6 -80° | 0.00 |
| 2 | H14-N1-S2-O3 9°; N1-S2-C5-C6 -79° | 0.10 |

### NS(=O)(=O)c1ccc2ncccc2c1

| conformer | shape | energy above the lowest (kcal/mol) |
| --- | --- | --- |
| 1 | H15-N1-S2-O3 141°; N1-S2-C5-C6 -70° | 0.00 |
| 2 | H15-N1-S2-O3 -179°; N1-S2-C5-C6 -81° | 0.20 |